Conformers, calculated (isolated molecules, atoms numbered as in the SMILES, hydrogens last, ±0.004 eV)

CCO[C@]1([C@](F)(CC(=O)O)c2ccc(C(=O)O)cc2)CCNC1

conformer: shape | relative energy (eV)
- 1: C1-C2-O3-C4 175°; C2-O3-C4-C5 172°; O3-C4-C5-F6 166°; C4-C5-C7-C8 55°; C5-C7-C8-O9 -100° | 0.000
- 2: C1-C2-O3-C4 -175°; C2-O3-C4-C5 -172°; O3-C4-C5-F6 174°; C4-C5-C7-C8 55°; C5-C7-C8-O9 -104° | 0.034
- 3: C1-C2-O3-C4 -175°; C2-O3-C4-C5 -173°; O3-C4-C5-F6 175°; C4-C5-C7-C8 -93°; C5-C7-C8-O9 -125°; hydrogen bond O10-H···O3 1.70 Å | 0.046
- 4: C1-C2-O3-C4 169°; C2-O3-C4-C5 55°; O3-C4-C5-F6 -77°; C4-C5-C7-C8 -84°; C5-C7-C8-O9 -82°; hydrogen bond O10-H···N22 1.83 Å | 0.054
- 5: C1-C2-O3-C4 177°; C2-O3-C4-C5 174°; O3-C4-C5-F6 61°; C4-C5-C7-C8 -178°; C5-C7-C8-O9 -10° | 0.076

CCO[C@]1([C@@](F)(CC(=O)O)c2ccc(C(=O)O)cc2)CCNC1

- 1: C1-C2-O3-C4 -177°; C2-O3-C4-C5 -169°; O3-C4-C5-F6 -169°; C4-C5-C7-C8 -175°; C5-C7-C8-O9 -5° | 0.000
- 2: C1-C2-O3-C4 -177°; C2-O3-C4-C5 -169°; O3-C4-C5-F6 -160°; C4-C5-C7-C8 -51°; C5-C7-C8-O9 -47° | 0.095
- 3: C1-C2-O3-C4 -175°; C2-O3-C4-C5 -170°; O3-C4-C5-F6 -167°; C4-C5-C7-C8 -60°; C5-C7-C8-O9 -79° | 0.109
- 4: C1-C2-O3-C4 103°; C2-O3-C4-C5 93°; O3-C4-C5-F6 -179°; C4-C5-C7-C8 -65°; C5-C7-C8-O9 97° | 0.151
- 5: C1-C2-O3-C4 -83°; C2-O3-C4-C5 -159°; O3-C4-C5-F6 -170°; C4-C5-C7-C8 -170°; C5-C7-C8-O9 -73° | 0.187

C#C[C@H](Oc1cccnc1N)[C@H]1CC[C@H]2C[C@@H](C)CN(C#C)[C@H]21

- 1: C2-C3-O4-C5 74°; C3-O4-C5-C6 2°; N9-C10-N11-H29 -20°; C2-C3-C12-C13 72° | 0.000
- 2: C2-C3-O4-C5 67°; C3-O4-C5-C6 -100°; N9-C10-N11-H29 -18°; C2-C3-C12-C13 172° | 0.221
- 3: C2-C3-O4-C5 66°; C3-O4-C5-C6 -105°; N9-C10-N11-H29 -157°; C2-C3-C12-C13 74°; hydrogen bond N11-H···N20 2.18 Å | 0.270
- 4: C2-C3-O4-C5 -75°; C3-O4-C5-C6 32°; N9-C10-N11-H29 -20°; C2-C3-C12-C13 178° | 0.293

C#C[C@H](Oc1cccnc1N)[C@H]1CC[C@H]2C[C@@H](C)CN(C#C)[C@@H]21

- 1: C2-C3-O4-C5 129°; C3-O4-C5-C6 21°; N9-C10-N11-H29 -20°; C2-C3-C12-C13 62° | 0.000
- 2: C2-C3-O4-C5 166°; C3-O4-C5-C6 -30°; N9-C10-N11-H29 152°; C2-C3-C12-C13 -62° | 0.026
- 3: C2-C3-O4-C5 75°; C3-O4-C5-C6 -7°; N9-C10-N11-H29 -20°; C2-C3-C12-C13 -175° | 0.074
- 4: C2-C3-O4-C5 64°; C3-O4-C5-C6 -95°; N9-C10-N11-H29 -18°; C2-C3-C12-C13 -171° | 0.139
- 5: C2-C3-O4-C5 -67°; C3-O4-C5-C6 14°; N9-C10-N11-H29 -20°; C2-C3-C12-C13 -176° | 0.147

COC(=O)n1nnc(NO)n1

- 1: C1-O2-C3-O4 0°; O2-C3-N5-N6 1°; N7-C8-N9-O10 147°; C8-N9-O10-H16 110° | 0.000
- 2: C1-O2-C3-O4 -1°; O2-C3-N5-N6 179°; N7-C8-N9-O10 -147°; C8-N9-O10-H16 -112° | 0.007
- 3: C1-O2-C3-O4 1°; O2-C3-N5-N6 2°; N7-C8-N9-O10 -52°; C8-N9-O10-H16 111° | 0.009
- 4: C1-O2-C3-O4 0°; O2-C3-N5-N6 -179°; N7-C8-N9-O10 -51°; C8-N9-O10-H16 110° | 0.022
- 5: C1-O2-C3-O4 0°; O2-C3-N5-N6 177°; N7-C8-N9-O10 170°; C8-N9-O10-H16 -34° | 0.107

OB(O)[C@H]1CC[C@H]2CCO[C@H]21

- 1: H12-O1-B2-O3 -179°; O1-B2-O3-H13 1°; O1-B2-C4-C5 -97°; hydrogen bond O1-H···O10 1.86 Å | 0.000
- 2: H12-O1-B2-O3 180°; O1-B2-O3-H13 0°; O1-B2-C4-C5 -92°; hydrogen bond O1-H···O10 1.86 Å | 0.034
- 3: H12-O1-B2-O3 1°; O1-B2-O3-H13 -180°; O1-B2-C4-C5 83°; hydrogen bond O3-H···O10 1.86 Å | 0.144
- 4: H12-O1-B2-O3 3°; O1-B2-O3-H13 -5°; O1-B2-C4-C5 -8° | 0.337